# Bond strengths (calculated, isolated molecules, 298.15 K, from a machine-learned potential, ±1.8 kJ/mol)

## CC(C)(C#N)CF

bond	radicals formed	bond dissociation enthalpy (kJ/mol)
C-C	C[C](C)C#N + [CH2]F	337.5
C-C	[CH3] (methyl radical) + C[C](C#N)CF	342.6
C-H	CC(C)(C#N)[CH]F + [H] (hydrogen atom)	423.6
C-H	[CH2]C(C)(C#N)CF + [H] (hydrogen atom)	433.9
C-F	[CH2]C(C)(C)C#N + [F] (fluorine atom)	474.7
C-C	C[C](C)CF + [C]#N	489.0

## CC(C)(C#N)CN

bond	radicals formed	bond dissociation enthalpy (kJ/mol)
C-C	C[C](C)C#N + [CH2]N	306.3
C-C	[CH3] (methyl radical) + C[C](C#N)CN	338.4
C-N	[CH2]C(C)(C)C#N + [NH2] (amino radical)	369.3
C-H	CC(C)(C#N)[CH]N + [H] (hydrogen atom)	392.8
N-H	CC(C)(C#N)C[NH] + [H] (hydrogen atom)	419.4
C-H	[CH2]C(C)(C#N)CN + [H] (hydrogen atom)	431.3
C-C	C[C](C)CN + [C]#N	499.6

## CC(C)(C#N)CO

bond	radicals formed	bond dissociation enthalpy (kJ/mol)
C-C	C[C](C)C#N + [CH2]O	323.9
C-C	[CH3] (methyl radical) + C[C](C#N)CO	344.6
C-O	[CH2]C(C)(C)C#N + [OH] (hydroxyl radical)	404.7
C-H	CC(C)(C#N)[CH]O + [H] (hydrogen atom)	406.6
C-H	[CH2]C(C)(C#N)CO + [H] (hydrogen atom)	431.8
O-H	CC(C)(C#N)C[O] + [H] (hydrogen atom)	443.5
C-C	C[C](C)CO + [C]#N	498.3